Reaction enthalpies from bond strengths, computed (isolated molecules, 298.15 K, bond dissociation enthalpies in kcal/mol, ±0.5 kcal/mol):

CP(C)C=CN + bromine, BrBr → NBr + CP(C)C=CBr
Broken: N-C in CP(C)C=CN 103.2, Br-Br in bromine, BrBr 46.0
Formed: N-Br in NBr 52.1, C-Br in CP(C)C=CBr 79.6
ΔH = 149.2 - 131.7 = 17.5 kcal/mol

NC=CC(N)=O + hydrogen peroxide, OO → hydroxylamine, NO + NC=CC(=O)O
Broken: N-C in NC=CC(N)=O 98.9, O-O in hydrogen peroxide, OO 50.1
Formed: N-O in hydroxylamine, NO 63.6, C-O in NC=CC(=O)O 110.2
ΔH = 149.0 - 173.8 = -24.8 kcal/mol

NC=CCl + hydrogen fluoride, F → FC=CCl + ammonia, N
Broken: C-N in NC=CCl 105.1, F-H in hydrogen fluoride, F 136.3
Formed: C-F in FC=CCl 122.0, N-H in ammonia, N 107.2
ΔH = 241.4 - 229.2 = 12.2 kcal/mol